Dog cut from magnesium oxide, Mg24O24, heated, 1.5 ps at each temperature, calculated

temperature (K)  bonds left from before heating  pieces  outcome
300              100%                            1       bends but holds
700              100%                            1       bends but holds
1100             94%                             1       bends but holds
1600             92%                             1       bends but holds
2200             80%                             1       rearranges